## Isomers (computed, isolated molecules, 298.15 K, machine-learned potential, ±0.3 kcal/mol)

### C11H19F3O2

isomer: relative enthalpy (kcal/mol)
C[C@@H](OC(F)(F)F)[C@H](O)CC1CCCCC1: 0.6
C[C@@H](OC(F)(F)F)[C@@H](O)CC1CCCCC1: 0.0

### C9H14ClN5O2

CC(=O)[C@@H]([C@H]1CCN[C@H](C)O1)n1nnc(Cl)n1: 3.7
CC(=O)[C@@H]([C@@H]1CCN[C@@H](C)O1)n1nnc(Cl)n1: 3.4
CC(=O)[C@@H]([C@H]1CCN[C@@H](C)O1)n1nnc(Cl)n1: 0.1
CC(=O)[C@@H]([C@@H]1CCN[C@H](C)O1)n1nnc(Cl)n1: 0.0